Vibrations (computed, gas phase, harmonic):

C[Si](C)(C)CC(=O)C[C@H](O)C=O, C8H16O3Si

Frequencies (harmonic, cm-1): 35, 54, 68, 92, 111, 125, 148, 162, 166, 176, 199, 210, 220, 231, 259, 273, 350, 408, 470, 520, 557, 612, 623, 655, 686, 688, 708, 714, 728, 770, 809, 850, 860, 870, 876, 893, 933, 998, 1068, 1082, 1121, 1140, 1221, 1227, 1286, 1290, 1294, 1300, 1338, 1392, 1393, 1434, 1449, 1454, 1455, 1459, 1464, 1470, 1473, 1484, 1726, 1774, 2960, 3025, 3028, 3030, 3043, 3046, 3056, 3104, 3107, 3110, 3112, 3113, 3115, 3121, 3122, 3745
Zero-point energy: 144.0 kcal/mol
Entropy at 298.15 K (vibrations below 60 cm^-1 counted as 60): 527.4 J/(mol K)
Rotational constants (GHz): 1.438, 0.485, 0.448

C[Si](C)(C)CC(=O)C[C@H](O)CN, C8H19NO2Si

Frequencies (harmonic, cm-1): 25, 26, 60, 98, 114, 144, 148, 159, 164, 168, 186, 203, 216, 226, 251, 276, 306, 348, 354, 462, 500, 550, 580, 598, 636, 680, 690, 704, 710, 722, 768, 821, 859, 863, 868, 876, 884, 898, 924, 1038, 1057, 1075, 1094, 1131, 1138, 1203, 1209, 1234, 1274, 1291, 1293, 1300, 1342, 1351, 1399, 1412, 1438, 1454, 1457, 1460, 1461, 1469, 1473, 1476, 1478, 1507, 1653, 1730, 2978, 3012, 3024, 3028, 3028, 3030, 3048, 3067, 3078, 3107, 3108, 3111, 3112, 3113, 3114, 3120, 3509, 3596, 3766
Zero-point energy: 167.1 kcal/mol
Entropy at 298.15 K (vibrations below 60 cm^-1 counted as 60): 539.4 J/(mol K)
Rotational constants (GHz): 1.564, 0.352, 0.329